## Calculated conformers of CS(=O)(=O)[C@H]1CC[C@@H](Cl)CC1 (isolated molecules, atoms numbered as in the SMILES, hydrogens last, ±0.004 eV)

conformer  shape                                                   relative energy (eV)
1          C1-S2-C5-C6 -64°; S2 on C5 equatorial; Cl9 on C8 axial  0.000
2          C1-S2-C5-C6 176°; S2 on C5 equatorial; Cl9 on C8 axial  0.032
3          C1-S2-C5-C6 67°; S2 on C5 axial; Cl9 on C8 equatorial   0.088
4          C1-S2-C5-C6 -56°; S2 on C5 axial; Cl9 on C8 equatorial  0.178
5          C1-S2-C5-C6 179°                                        0.248